Reaction enthalpies from bond strengths, computed (isolated molecules, 298.15 K, bond dissociation enthalpies in kJ/mol, from a machine-learned potential, ±3 kJ/mol):

O=S(=O)(NC1CCCNCNC1)C1CC(F)NCO1 + ClCl -> O=S(=O)(NC1(Cl)CCCNCNC1)C1CC(F)NCO1 + Cl; broken C-H in O=S(=O)(NC1CCCNCNC1)C1CC(F)NCO1 386, Cl-Cl in ClCl 242; formed C-Cl in O=S(=O)(NC1(Cl)CCCNCNC1)C1CC(F)NCO1 315, H-Cl in Cl 431; ΔH 628 - 746 = -118 kJ/mol